Geometry (computed, isolated molecules, Å, at the energy minimum)

Nc1ccc([C@H]2C=C[C@@H]([SiH3])C=C2)cc1, C12H15NSi:

Rotational constants (GHz): 1.308, 0.325, 0.289

29
C12H15NSi
H 3.34 -1.40 -0.65
C -0.91 -0.18 -0.73
H 0.01 -0.09 1.21
C -3.26 -0.78 -0.71
C 1.43 -0.84 -1.30
C 2.62 -0.59 -0.75
C -3.25 -0.88 0.68
H -2.13 -0.36 -2.48
H 3.78 1.97 2.14
H 2.07 0.29 2.32
H 4.01 1.03 -0.65
H -5.26 -1.08 0.90
C 2.03 1.81 -0.54
C -0.91 -0.29 0.66
N -4.39 -1.29 1.37
C 3.03 0.75 -0.23
Si 3.32 0.66 1.64
C -2.10 -0.44 -1.40
H 2.29 2.83 -0.29
H 4.35 -0.36 1.93
H 1.20 -1.84 -1.63
H -2.03 -0.71 2.44
C -2.06 -0.63 1.36
H -4.17 -0.98 -1.26
H 0.15 2.39 -1.27
C 0.83 1.57 -1.09
H 0.08 0.22 -2.54
H -4.42 -0.97 2.33
C 0.35 0.20 -1.48

Nc1ccc([C@H]2C=C[C@H]([SiH3])C=C2)cc1, C12H15NSi:

Rotational constants (GHz): 2.256, 0.252, 0.248

29
C12H15NSi
C -2.35 0.92 -1.82
C -1.73 1.80 -0.78
H -0.12 2.29 0.45
H -3.25 3.10 -3.27
H 1.25 0.85 -1.23
C 0.95 -0.23 0.56
H -3.11 1.02 -4.48
Si -2.45 1.86 -3.46
C 0.39 0.46 -0.67
H -2.31 2.64 -0.44
H -0.08 -1.92 3.32
H -2.02 -1.11 -2.64
C 0.10 -0.83 1.48
H 1.88 -2.82 4.40
C 0.60 -1.46 2.61
C 2.32 -0.27 0.80
H 3.90 -0.92 2.11
C -0.34 -0.53 -1.54
C -0.51 1.61 -0.29
H 3.00 0.20 0.10
H 3.43 -2.41 3.94
H -0.97 -0.81 1.31
H -3.38 0.68 -1.55
C 1.97 -1.51 2.85
H -1.09 2.21 -3.91
N 2.47 -2.09 4.02
H 0.18 -1.47 -1.75
C 2.83 -0.90 1.93
C -1.57 -0.34 -2.03

Nc1ccc([C@H]2C=C[C@@H](c3cccs3)C=C2)cc1, C16H15NS:

Rotational constants (GHz): 0.830, 0.207, 0.176

33
C16H15NS
C 1.32 -0.38 -1.00
N 4.15 -1.27 -3.21
C -1.89 3.97 2.73
C -1.74 -0.67 -0.74
H -0.85 -0.47 3.06
C 2.24 -2.56 -2.45
C 0.58 -1.56 -1.00
H 2.59 -3.41 -3.02
C -0.72 -1.65 -0.21
H -1.11 -2.66 -0.37
H -2.29 4.80 3.30
H -3.08 0.20 2.01
C 1.05 -2.64 -1.73
C -0.72 4.05 2.02
H -3.07 0.91 -0.44
C -1.10 -0.56 2.01
C 2.51 -0.29 -1.71
S -0.37 2.57 1.23
H 4.80 -0.58 -2.87
H 0.97 0.47 -0.44
C -0.48 -1.46 1.26
H -1.94 -0.72 -1.80
H 3.07 0.64 -1.71
C 2.99 -1.38 -2.45
C -2.14 0.40 1.49
H 4.62 -2.14 -3.38
H 0.49 -3.56 -1.75
C -1.80 1.82 1.83
H -3.44 2.43 3.09
C -2.36 0.23 0.01
H 0.27 -2.10 1.70
H -0.05 4.88 1.93
C -2.51 2.70 2.62

Nc1ccc([C@H]2C=C[C@H](c3cccs3)C=C2)cc1, C16H15NS:

Rotational constants (GHz): 1.622, 0.148, 0.143

33
C16H15NS
H 0.73 -1.75 -5.02
C 0.51 -1.83 -3.96
H -0.34 -4.10 -1.60
C 0.28 0.48 -0.92
H -1.89 0.87 -1.09
C 1.30 0.35 0.17
H 0.79 0.26 -3.61
H 0.56 1.32 -1.57
H -0.28 -2.08 -0.20
H -0.89 1.19 4.82
H 0.27 -5.07 -3.72
C 0.26 -0.76 -1.80
S 0.10 3.51 2.26
C -0.09 -3.15 -2.04
C -1.36 0.86 0.94
H -0.68 3.65 5.77
C -1.09 0.76 -0.36
C -0.33 0.74 2.02
C -0.50 3.37 4.74
C -0.32 1.96 2.90
H 0.04 5.33 3.89
C 0.54 -0.69 -3.16
N 0.11 -4.21 -4.22
C -0.06 -2.01 -1.25
H 0.68 -4.17 -5.05
H -2.38 1.06 1.26
C 0.20 -3.07 -3.41
C 1.04 0.45 1.47
H 1.83 0.35 2.19
C -0.61 2.05 4.23
C -0.12 4.27 3.78
H 2.32 0.15 -0.16
H -0.62 -0.09 2.69